# Enthalpies of isomers, calculated (isolated molecules, 298.15 K)

## C18H28N2O3S (±0.3 kcal/mol)

isomer: relative enthalpy (kcal/mol)
O=C(O[C@H]1CCN[C@](S)(CN[C@@H]2C[C@H]3CC[C@@H]4O[C@@]324)C1)C1CCC1: 0.0
O=C(O[C@H]1CCN[C@](S)(CN[C@@H]2C[C@H]3CC[C@H]4O[C@]324)C1)C1CCC1: 16.1
O=C(O[C@H]1CCN[C@](S)(CN[C@H]2C[C@@H]3CC[C@H]4O[C@@]342)C1)C1CCC1: 0.8

## C12H10O2S (±0.7 kcal/mol)

O=C(Cc1cccs1)Oc1ccccc1: 22.8
c1ccc(O[C@H]2O[C@@H]2c2cccs2)cc1: 58.1
COC(=O)c1ccc2cccc(S)c2c1: 7.8
O=C[C@H](/C=C/c1ccco1)c1cccs1: 59.3
CC(=O)Oc1ccc2cccc(S)c2c1: 8.5
O=C(COc1ccccc1)c1cccs1: 36.4
COC(=O)c1cccc2ccc(S)cc12: 9.9
CSc1ccc2cccc(C(=O)O)c2c1: 0.0

## C10H12O3S (±0.2 kcal/mol)

COCC(=O)/C=C\[C@H](O)c1cccs1: 0.5
COCC(=O)/C=C/[C@H](O)c1cccs1: 0.0